Enthalpies of homolysis of NC(=O)N1CCC(C2CC2)CC1=O, calculated (gas phase, 298.15 K, ±2 kJ/mol)

| bond | radicals formed | enthalpy of homolysis (kJ/mol) |
| --- | --- | --- |
| C-N | [NH2] + O=[C]N1CCC(C2CC2)CC1=O | 432.2 |
| C-N | N[C]=O + O=C1CC(C2CC2)CC[N]1 | 418.4 |
| C-C | NC(=O)N1CC[CH]CC1=O + [CH]1CC1 | 404.8 |
| N-H | [NH]C(=O)N1CCC(C2CC2)CC1=O + [H] | 475.4 |
| C-H | NC(=O)N1[CH]CC(C2CC2)CC1=O + [H] | 393.0 |
| C-H | NC(=O)N1C[CH]C(C2CC2)CC1=O + [H] | 413.5 |
| C-H | NC(=O)N1CC[C](C2CC2)CC1=O + [H] | 396.0 |
| C-H | NC(=O)N1CCC([C]2CC2)CC1=O + [H] | 446.9 |
| C-H | NC(=O)N1CCC(C2[CH]C2)CC1=O + [H] | 456.2 |
| C-H | NC(=O)N1CCC(C2CC2)[CH]C1=O + [H] | 387.2 |